Proton affinities, calculated (gas phase, 298.15 K, ±0.6 kcal/mol):

Cc1ccc(CC(O)C(O)c2ccco2)cc1

ion formed	atom	proton affinity (kcal/mol)
Cc1ccc(CC([OH2+])C(O)c2ccco2)cc1	O	206.4
Cc1ccc(CC(O)C([OH2+])c2ccco2)cc1	O	203.9

COC(=O)CC(C)C1CCC(O)CSC1

ion formed	atom	proton affinity (kcal/mol)
COC(=O)CC(C)C1CCC(O)C[SH+]C1	S	213.4
COC(=[OH+])CC(C)C1CCC(O)CSC1	O	206.3
COC(=O)CC(C)C1CCC([OH2+])CSC1	O	201.4

CC(=O)OC(C)S

ion formed	atom	proton affinity (kcal/mol)
CC(=[OH+])OC(C)S	O	197.4
CC(=O)OC(C)[SH2+]	S	189.8
CC(=O)[OH+]C(C)S	O	180.4